# Tautomeric equilibria, computed (gas phase, 298.15 K, ±0.4 kcal/mol)

tautomer A: tautomer B; ΔH (A to B) (kcal/mol); ΔG (A to B) (kcal/mol)
N#CCC(=O)OCF: N#CC=C(O)OCF; 15.6; 16.3
N#CCC(=O)OCN: N#CC=C(O)OCN; 15.6; 16.5
N#CCC(=O)OCO: N#CC=C(O)OCO; 16.8; 17.4